## Enthalpies of isomers of C5H7N3O (computed, gas phase, 298.15 K, ±0.018 eV)

| isomer | enthalpy above the lowest of these (eV) |
| --- | --- |
| NC(=O)N1C=CNC=C1 | 0.000 |
| CC(=O)Cc1cnn[nH]1 | 0.545 |
| N#CC[N@]1C[C@H]1C(N)=O | 0.625 |
| CC(=O)Cn1ccnn1 | 0.816 |
| CC(=O)N[N@]1C[C@H]1C#N | 1.688 |